## Conformers (calculated, gas phase, atoms numbered as in the SMILES, hydrogens last, from a machine-learned potential, ±0.1 kcal/mol)

### NC[C@@H]1SCC[C@@H]([C@@H](O)c2cnnnc2C=O)[C@@H]1Cl

{"conformer": "1", "shape": "H20-N1-C2-C3 178°; N1-C2-C3-S4 -72°; C6-C7-C8-O9 177°; C7-C8-O9-H31 -168°; C7-C8-C10-C11 -70°; C2 on C3 equatorial; C8 on C7 axial; Cl19 on C18 axial", "relative_energy_kcal_per_mol": 0.00}
{"conformer": "2", "shape": "H20-N1-C2-C3 -58°; N1-C2-C3-S4 -135°; C6-C7-C8-O9 -67°; C7-C8-O9-H31 75°; C7-C8-C10-C11 90°; C2 on C3 axial; C8 on C7 equatorial; Cl19 on C18 equatorial; hydrogen bond O9-H···O17 1.79 Å", "relative_energy_kcal_per_mol": 0.38}
{"conformer": "3", "shape": "H20-N1-C2-C3 -158°; N1-C2-C3-S4 -170°; C6-C7-C8-O9 -177°; C7-C8-O9-H31 58°; C7-C8-C10-C11 107°; hydrogen bond O9-H···O17 1.89 Å", "relative_energy_kcal_per_mol": 0.79}
{"conformer": "4", "shape": "H20-N1-C2-C3 -66°; N1-C2-C3-S4 -175°; C6-C7-C8-O9 172°; C7-C8-O9-H31 61°; C7-C8-C10-C11 109°; hydrogen bond O9-H···O17 1.86 Å", "relative_energy_kcal_per_mol": 1.38}
{"conformer": "5", "shape": "H20-N1-C2-C3 73°; N1-C2-C3-S4 -177°; C6-C7-C8-O9 56°; C7-C8-O9-H31 81°; C7-C8-C10-C11 80°; hydrogen bond O9-H···O17 1.74 Å", "relative_energy_kcal_per_mol": 1.85}

### NC[C@@H]1SCC[C@@H]([C@H](O)c2cnnnc2C=O)[C@H]1Cl

{"conformer": "1", "shape": "H20-N1-C2-C3 -69°; N1-C2-C3-S4 70°; C6-C7-C8-O9 -55°; C7-C8-O9-H31 -61°; C7-C8-C10-C11 -113°; hydrogen bond O9-H···O17 1.91 Å", "relative_energy_kcal_per_mol": 0.00}
{"conformer": "2", "shape": "H20-N1-C2-C3 -163°; N1-C2-C3-S4 -171°; C6-C7-C8-O9 50°; C7-C8-O9-H31 51°; C7-C8-C10-C11 105°", "relative_energy_kcal_per_mol": 1.55}
{"conformer": "3", "shape": "H20-N1-C2-C3 -54°; N1-C2-C3-S4 65°; C6-C7-C8-O9 47°; C7-C8-O9-H31 55°; C7-C8-C10-C11 102°; hydrogen bond N1-H···O17 2.25 Å", "relative_energy_kcal_per_mol": 2.59}
{"conformer": "4", "shape": "H20-N1-C2-C3 160°; N1-C2-C3-S4 -151°; C6-C7-C8-O9 -61°; C7-C8-O9-H31 167°; C7-C8-C10-C11 70°; C2 on C3 equatorial; C8 on C7 axial; Cl19 on C18 equatorial", "relative_energy_kcal_per_mol": 4.35}
{"conformer": "5", "shape": "H20-N1-C2-C3 -52°; N1-C2-C3-S4 69°; C6-C7-C8-O9 65°; C7-C8-O9-H31 -77°; C7-C8-C10-C11 -81°; hydrogen bond O9-H···O17 1.78 Å", "relative_energy_kcal_per_mol": 6.35}